Reaction enthalpies from bond strengths, computed (gas phase, 298.15 K, bond dissociation enthalpies in kJ/mol, from a machine-learned potential, ±2 kJ/mol)

C#Cc1noc(C)n1 + C → C#CC + Cc1ncno1
Broken: C-C in C#Cc1noc(C)n1 595.6, C-H in C 438.0
Formed: C-C in C#CC 528.0, C-H in Cc1ncno1 496.7
ΔH = 1033.6 - 1024.7 = 8.9 kJ/mol